## Enthalpies of isomers of C19H21NO2 (computed, gas phase, 298.15 K, machine-learned potential, ±1.3 kJ/mol)

isomer: relative enthalpy (kJ/mol)
- COC(=O)[C@]12C[C@H]1CC[C@H](Cc1cccc3ccccc13)N2: 7
- COC(=O)[C@]12C[C@H]1CC[C@@H](Cc1cccc3ccccc13)N2: 0